Proton affinities, computed (gas phase, 298.15 K, from a machine-learned potential, ±0.02 eV)

**O=C(O)COc1cccc(F)c1**

| ion formed | atom | proton affinity (eV) |
| --- | --- | --- |
| OC(=[OH+])COc1cccc(F)c1 | O | 8.346 |
| O=C(O)C[OH+]c1cccc(F)c1 | O | 8.185 |
| O=C([OH2+])COc1cccc(F)c1 | O | 7.457 |

**COC(=O)c1cccc2ccccc12 (1-methoxycarbonylnaphthalene)**

| ion formed | atom | proton affinity (eV) |
| --- | --- | --- |
| COC(=[OH+])c1cccc2ccccc12 | O | 8.944 |

**COCC1CCOC1=O**

| ion formed | atom | proton affinity (eV) |
| --- | --- | --- |
| COCC1CCOC1=[OH+] | O | 9.147 |
| COCC1CC[OH+]C1=O | O | 8.153 |

**CC(=O)NCC(C)Br**

| ion formed | atom | proton affinity (eV) |
| --- | --- | --- |
| CC(=[OH+])NCC(C)Br | O | 9.245 |